# Bonds broken and formed, computed (gas phase, 298.15 K, bond dissociation enthalpies in kcal/mol, machine-learned potential, ±0.5 kcal/mol)

COCC1=NOCC1 + [H][H] → CO + CC1=NOCC1
Broken: O-C in COCC1=NOCC1 70.6, H-H in [H][H] 104.1
Formed: O-H in CO 104.7, C-H in CC1=NOCC1 88.2
ΔH = 174.7 - 192.9 = -18.2 kcal/mol